## Geometry, calculated (isolated molecules, Å, at the energy minimum)

23
C7H12F3N
C -0.5536 -1.2613 0.3781
C 0.1479 -0.3395 1.3693
H -1.0342 1.4169 0.9768
H -0.7785 -2.9182 1.7550
H 1.2070 -0.6045 1.4211
C -0.1491 0.4912 -1.3796
C -0.3844 -2.7232 0.7576
F 1.4548 3.3012 0.1290
C -0.0280 -0.9800 -1.0248
H 0.5690 1.7584 1.6438
H -1.2080 0.7821 -1.4016
H -0.5773 -1.5712 -1.7597
H -0.9028 -3.3751 0.0545
C 0.0222 1.1166 0.9586
C 0.7163 2.6322 -0.7572
F -0.4565 3.3082 -0.8526
H 0.2769 0.6859 -2.3600
H -1.6222 -1.0163 0.3908
H 0.6718 -2.9979 0.7539
H -0.2743 -0.4673 2.3676
F 1.3026 2.7438 -1.9498
N 0.5773 1.2916 -0.3879
H 1.0231 -1.2737 -1.0831
SMILES: CC1CCN(C(F)(F)F)CC1

11
C3H5Br3
H 1.3890 1.0103 -0.2657
H 0.1426 -1.7579 0.5168
H -1.1133 -1.8151 -0.7405
Br -0.0073 2.8610 0.5797
C -0.6143 0.1806 -0.1036
C -0.2564 -1.2672 -0.3645
Br 1.2030 0.3480 2.1003
C 0.5401 1.0152 0.4067
H -1.4230 0.2118 0.6292
H -0.9766 0.6434 -1.0224
Br 1.1163 -1.4301 -1.7360
SMILES: BrCCC(Br)Br

25
C10H13NO
H 1.0226 -1.6844 -2.1159
C 0.9734 1.0726 2.2842
H 1.4456 -2.6576 -0.7078
H -0.7061 -1.9637 0.3927
O -3.0468 -0.5592 0.5230
H -2.8537 1.8925 0.2666
H 0.7868 1.2712 3.3305
C 2.1033 1.5938 0.2291
C 1.4391 0.5464 -0.4000
C 0.6132 -2.2386 -1.2709
H 0.0192 -3.0597 -1.6713
H -0.4001 -0.5766 2.2022
C -2.3477 0.0161 -0.2894
H 2.3885 2.6740 2.0642
C -1.4001 -0.7359 -1.1984
H 1.6335 0.3500 -1.4464
N -2.3695 1.3703 -0.4430
H -1.9702 -1.5326 -1.6766
H -1.6057 1.8231 -0.9095
H 2.8039 2.1983 -0.3300
C 1.8714 1.8610 1.5746
C 0.5343 -0.2524 0.3029
C -0.2492 -1.3479 -0.3840
C 0.3104 0.0259 1.6510
H -0.9959 -0.0866 -1.9777
SMILES: C[C@H](CC(N)=O)c1ccccc1

30
C12H15N3
H -4.4679 -0.8976 -1.3801
H 3.3772 1.1525 1.9935
C -2.4230 0.3899 -0.2170
C 3.4943 0.0666 2.1096
C -4.8617 -0.0610 -0.8241
C 1.9942 -0.5001 0.2945
C 0.5315 -0.8444 -1.6473
H -1.7583 0.9467 1.7213
H 5.2998 -0.7990 0.5899
C -3.8353 0.7743 -0.0981
H 1.0499 0.3972 2.0324
H 4.5072 -0.1395 2.4450
H 2.8149 -0.2701 2.8907
C 4.3979 -0.7133 -0.0103
C 0.9285 0.0428 1.0212
H -5.8107 -0.2147 -0.3346
H 4.3493 -1.5908 -0.6502
H 4.4820 0.1761 -0.6468
H -4.1234 1.1945 0.8549
C -0.5374 -0.3279 -0.9197
H 0.3953 -1.1764 -2.6666
C -4.5326 1.3062 -1.3268
H -5.2549 2.0949 -1.1828
N 3.2552 -0.6587 0.8812
C 1.7731 -0.9215 -1.0416
H 2.5929 -1.3260 -1.6129
C -0.3106 0.1030 0.3922
N -1.5384 0.5625 0.8216
H -3.9224 1.3709 -2.2143
N -1.8666 -0.1370 -1.2748
SMILES: CN(C)c1ccc2nc(C3CC3)[nH]c2c1

33
C9H15BF4O4
H 1.6886 -1.6462 2.4597
H -3.2925 -2.1343 -1.1635
H -2.1718 -1.2603 -2.2217
F -2.4866 2.2826 -2.8882
O -1.2688 0.9980 -1.6634
C -2.2393 -1.9030 -1.3425
H -1.7405 -3.4809 -2.3814
C 1.4805 0.6556 0.7447
C 0.5910 1.5719 -0.0958
C -1.6553 -1.2084 -0.1305
C 1.2192 -1.7975 1.4870
H 0.5119 -2.6214 1.5829
H -0.1819 2.0026 0.5402
H 3.7430 0.3767 2.1053
F 0.8447 0.3999 -2.1174
O -1.4950 -3.1030 -1.5364
C 0.5302 -0.5353 1.0012
H 2.3076 0.2958 0.1218
B 2.0160 1.2878 2.0840
O 3.2275 0.9815 2.6386
H -2.2948 -0.3731 0.1579
O 1.2094 2.1505 2.7604
H 0.3084 -1.4850 -0.9223
C -1.4201 2.2620 -2.1049
F -1.6335 3.1256 -1.1079
F -0.3780 2.7120 -2.7954
H 1.9895 -2.1044 0.7773
C -0.0433 0.6004 -1.0769
H 1.6092 2.4482 3.5808
H 1.1130 2.3758 -0.6098
C -0.2204 -0.7361 -0.3302
H -0.2023 -0.2144 1.7510
H -1.6654 -1.9235 0.6954
SMILES: C[C@H]1[C@H](B(O)O)C[C@](F)(OC(F)(F)F)[C@@H]1CCO

32
C13H10F4N2O3
H 2.3398 -0.7471 3.3606
H -0.9756 -4.1209 -2.6024
N 1.3241 -0.8301 0.1530
C -1.3269 0.2219 -1.2532
H 0.3970 -2.0990 -2.0987
F 3.0478 1.2973 4.5346
C -2.8845 -1.7290 -1.7389
C 1.8647 -1.1843 1.3167
F 1.1708 0.4598 5.1572
N -1.3811 -3.2504 -2.3150
H 2.3118 -2.1689 1.3547
C 1.7359 1.5221 4.5865
H 0.2644 2.2390 1.0583
O 0.1899 2.1302 -1.3371
H -1.4809 2.5419 -2.5047
H -0.1620 3.7325 -2.5010
C 0.7778 0.3850 0.0910
C 0.1309 0.7699 -1.2270
O 1.2117 1.7949 3.3721
C -0.4019 2.6752 -2.5174
F 1.5209 2.5723 5.3503
F 0.8403 0.1871 -2.2620
C 0.7257 1.2697 1.1576
O -2.2085 0.9594 -0.8568
C 1.8838 -0.3850 2.4547
H 0.0297 2.2181 -3.4057
C -1.5804 -1.1446 -1.6808
H -3.8069 -1.2268 -1.5086
C -0.6747 -2.1263 -2.0463
C 1.2941 0.8653 2.3543
C -2.7294 -3.0247 -2.1367
H -3.4485 -3.8044 -2.3092
SMILES: CO[C@](F)(C(=O)c1cc[nH]c1)c1cc(OC(F)(F)F)ccn1